Enthalpies of isomers, calculated (gas phase, 298.15 K)

**C5H9FOS (±1.5 kJ/mol)**

isomer	relative enthalpy (kJ/mol)
C[C@H](O)[C@]1(F)C[C@@H]1S	83
CS[C@H]1CO[C@H](F)C1	8
CC(=O)CCSCF	5
CS[C@H](F)CC(C)=O	0

**C11H15NO2 (±1 kJ/mol)**

isomer	relative enthalpy (kJ/mol)
COCN(C)/C=C\Oc1ccccc1	2
COCN(C)/C=C/Oc1ccccc1	0

**C12H18O (±2 kJ/mol)**

isomer	relative enthalpy (kJ/mol)
C=C/C=C/CO[C@H](C=C)C1CCC1	316
CC(=O)C/C=C/[C@H]1C[C@@H]1C1CCC1	244
COc1cccc(CC(C)(C)C)c1	46
CC(C)CCc1cccc(CO)c1	31
CCC[C@H](O)CCc1ccccc1	27
CCc1cc(O)c(C)cc1C(C)C	0

**C13H22N4O3S (±1.3 kJ/mol)**

isomer	relative enthalpy (kJ/mol)
CC(C)(C)[C@H]1C[C@H](S(C)(=O)=O)C[C@H]1NC(=O)n1ccnn1	6
CC(C)(C)[C@H]1C[C@H](S(C)(=O)=O)C[C@@H]1NC(=O)n1ccnn1	1
CC(C)(C)[C@H]1C[C@@H](S(C)(=O)=O)C[C@@H]1NC(=O)n1ccnn1	0
CC(C)(C)[C@H]1C[C@@H](S(C)(=O)=O)C[C@H]1NC(=O)n1ccnn1	0